**Isomers (computed, gas phase, 298.15 K)**

C7H13N (±0.016 eV)

{"isomer": "CCC(C)(C)CC#N", "enthalpy_above_the_lowest_of_these_ev": 0.000}
{"isomer": "C=C(/C=C/CC)CN", "enthalpy_above_the_lowest_of_these_ev": 1.150}

C6H5N3O2 (±0.02 eV)

{"isomer": "N#CCc1cc(=O)[nH]c(=O)[nH]1", "enthalpy_above_the_lowest_of_these_ev": 0.000}
{"isomer": "NC(=O)c1cnc(C=O)nc1", "enthalpy_above_the_lowest_of_these_ev": 0.955}
{"isomer": "CC(=O)Oc1c[nH]c(C#N)n1", "enthalpy_above_the_lowest_of_these_ev": 1.053}
{"isomer": "CC(=O)Oc1cc(C#N)[nH]n1", "enthalpy_above_the_lowest_of_these_ev": 1.566}
{"isomer": "C=Cc1ncc(C(=O)O)nn1", "enthalpy_above_the_lowest_of_these_ev": 2.058}
{"isomer": "CC(=O)c1nnncc1C=O", "enthalpy_above_the_lowest_of_these_ev": 3.347}
{"isomer": "O=Cc1ccc(/C=N/O)nn1", "enthalpy_above_the_lowest_of_these_ev": 3.779}
{"isomer": "N#CCc1ccc([N+](=O)[O-])[nH]1", "enthalpy_above_the_lowest_of_these_ev": 3.971}

C9H11FSi (±0.009 eV)

{"isomer": "FCc1cccc(/C=C/[SiH3])c1", "enthalpy_above_the_lowest_of_these_ev": 0.000}
{"isomer": "FCc1cccc(/C=C\\[SiH3])c1", "enthalpy_above_the_lowest_of_these_ev": 0.096}